Heats of reaction (calculated, isolated molecules, 298.15 K, ±3 kJ/mol)

reaction: type; heat of reaction (kJ/mol)
CC(=O)CC(=O)OCC=O + O (water) ⇌ CC(=O)CC(=O)O + O=CCO: hydrolysis of the C(=O)-O bond; 6
CC(=O)CC(=O)OCC=O + ClCl (chlorine) ⇌ CC(=O)CC(=O)OC(Cl)C=O + Cl (hydrogen chloride): chlorination of a saturated carbon; -106
CC(=O)CC(=O)OCC=O + ClCl (chlorine) ⇌ CC(=O)C(Cl)C(=O)OCC=O + Cl (hydrogen chloride): chlorination of a saturated carbon; -98
CC(=O)CC(=O)OCC=O + C#N (hydrogen cyanide) ⇌ CC(O)(C#N)CC(=O)OCC=O: addition of hydrogen cyanide to the carbonyl group; -56
CC(=O)CC(=O)OCC=O + [H][H] (hydrogen) ⇌ CC(=O)CC(=O)OCCO: hydrogenation of the C=O bond; -90
CC(=O)CC(=O)OCC=O + C (methane) ⇌ CC(=O)OCC=O + CC(C)=O (acetone): exchange of groups with methane; 3
CC(=O)CC(=O)OCC=O + CN (methylamine) ⇌ CN=C(C)CC(=O)OCC=O + O (water): imine formation with methylamine; -3
CC(=O)CC(=O)OCC=O + O (water) ⇌ CC(O)(O)CC(=O)OCC=O: hydration of the carbonyl group; -36